Calculated bond strengths (isolated molecules, 298.15 K, ±2 kJ/mol)

**CS(=O)(=O)c1cccc(C(=O)OCC#N)c1**

bond: radicals formed | bond dissociation enthalpy (kJ/mol)
- C-S: [CH3] (methyl radical) + N#CCOC(=O)c1cccc([S](=O)=O)c1 | 303
- C-S: C[S](=O)=O + N#CCOC(=O)c1c[c]ccc1 | 344
- C-C: CS(=O)(=O)c1c[c]ccc1 + N#CCO[C]=O | 456
- C-O: CS(=O)(=O)c1cccc([C]=O)c1 + N#CC[O] | 423
- C-O: CS(=O)(=O)c1cccc(C([O])=O)c1 + [CH2]C#N | 323
- C-C: [CH2]OC(=O)c1cccc(S(C)(=O)=O)c1 + [C]#N | 476
- C-H: [CH2]S(=O)(=O)c1cccc(C(=O)OCC#N)c1 + [H] (hydrogen atom) | 437
- C-H: CS(=O)(=O)c1[c]ccc(C(=O)OCC#N)c1 + [H] (hydrogen atom) | 480
- C-H: CS(=O)(=O)c1c[c]cc(C(=O)OCC#N)c1 + [H] (hydrogen atom) | 476
- C-H: CS(=O)(=O)c1cc[c]c(C(=O)OCC#N)c1 + [H] (hydrogen atom) | 479
- C-H: CS(=O)(=O)c1cccc(C(=O)O[CH]C#N)c1 + [H] (hydrogen atom) | 380
- C-H: CS(=O)(=O)c1[c]c(C(=O)OCC#N)ccc1 + [H] (hydrogen atom) | 483

**NS(=O)(=O)c1c[nH]nc1[N+](=O)[O-]**

- N-S: [NH2] (amino radical) + O=[N+]([O-])c1n[nH]cc1[S](=O)=O | 341
- C-S: N[S](=O)=O + O=[N+]([O-])c1[c]c[nH]n1 | 384
- N-H: [NH]S(=O)(=O)c1c[nH]nc1[N+](=O)[O-] + [H] (hydrogen atom) | 459
- C-H: NS(=O)(=O)c1[c][nH]nc1[N+](=O)[O-] + [H] (hydrogen atom) | 512
- N-H: NS(=O)(=O)C1=C[N]N=C1[N+](=O)[O-] + [H] (hydrogen atom) | 484
- C-N: NS(=O)(=O)c1[c]n[nH]c1 + O=[N+][O-] | 307

**NCC1CCN(c2ccccc2)C1**

- C-N: [NH2] (amino radical) + [CH2]C1CCN(c2ccccc2)C1 | 359
- C-C: [CH2]N + [CH]1CCN(c2ccccc2)C1 | 338
- C-N: NCC1CC[N]C1 + [c]1ccccc1 (phenyl radical) | 403
- N-H: [NH]CC1CCN(c2ccccc2)C1 + [H] (hydrogen atom) | 416
- C-H: N[CH]C1CCN(c2ccccc2)C1 + [H] (hydrogen atom) | 385
- C-H: NC[C]1CCN(c2ccccc2)C1 + [H] (hydrogen atom) | 405
- C-H: NCC1[CH]CN(c2ccccc2)C1 + [H] (hydrogen atom) | 412
- C-H: NCC1C[CH]N(c2ccccc2)C1 + [H] (hydrogen atom) | 373
- C-H: NCC1CCN(c2[c]cccc2)C1 + [H] (hydrogen atom) | 471
- C-H: NCC1CCN(c2c[c]ccc2)C1 + [H] (hydrogen atom) | 469
- C-H: NCC1CCN(c2cc[c]cc2)C1 + [H] (hydrogen atom) | 476
- C-H: NCC1[CH]N(c2ccccc2)CC1 + [H] (hydrogen atom) | 372

**FC(F)(F)C1CCCCC1Br**

- C-F: [F] (fluorine atom) + F[C](F)C1CCCCC1Br | 525
- C-C: F[C](F)F + BrC1[CH]CCCC1 | 393
- C-Br: FC(F)(F)C1[CH]CCCC1 + [Br] (bromine atom) | 288
- C-H: FC(F)(F)[C]1CCCCC1Br + [H] (hydrogen atom) | 398
- C-H: FC(F)(F)C1[CH]CCCC1Br + [H] (hydrogen atom) | 417
- C-H: FC(F)(F)C1C[CH]CCC1Br + [H] (hydrogen atom) | 415
- C-H: FC(F)(F)C1CC[CH]CC1Br + [H] (hydrogen atom) | 417
- C-H: FC(F)(F)C1CCC[CH]C1Br + [H] (hydrogen atom) | 402
- C-H: FC(F)(F)C1CCCC[C]1Br + [H] (hydrogen atom) | 408

**N#Cc1ccc(C(=O)O)nc1**

- C-C: [C]#N + O=C(O)c1cc[c]cn1 | 551
- C-C: N#Cc1cc[c]nc1 + O=[C]O | 424
- C-O: N#Cc1ccc([C]=O)nc1 + [OH] (hydroxyl radical) | 471
- C-H: N#Cc1[c]cc(C(=O)O)nc1 + [H] (hydrogen atom) | 480
- C-H: N#Cc1c[c]c(C(=O)O)nc1 + [H] (hydrogen atom) | 488
- O-H: N#Cc1ccc(C([O])=O)nc1 + [H] (hydrogen atom) | 473
- C-H: N#Cc1[c]nc(C(=O)O)cc1 + [H] (hydrogen atom) | 463

**CC(=O)OCC=CC(=O)Cc1ccccc1**

- C-C: [CH3] (methyl radical) + O=[C]OCC=CC(=O)Cc1ccccc1 | 397
- C-O: C[C]=O (acetyl radical) + [O]CC=CC(=O)Cc1ccccc1 | 417
- C-O: CC([O])=O + [CH2]C=CC(=O)Cc1ccccc1 | 295
- C-C: [CH2]OC(C)=O + [CH]=CC(=O)Cc1ccccc1 | 420
- C-C: [CH]=CCOC(C)=O + O=[C]Cc1ccccc1 | 406
- C-C: CC(=O)OCC=C[C]=O + [CH2]c1ccccc1 (benzyl radical) | 299
- C-C: [CH2]C(=O)C=CCOC(C)=O + [c]1ccccc1 (phenyl radical) | 407
- C-H: [CH2]C(=O)OCC=CC(=O)Cc1ccccc1 + [H] (hydrogen atom) | 412
- C-H: CC(=O)O[CH]C=CC(=O)Cc1ccccc1 + [H] (hydrogen atom) | 333
- C-H: CC(=O)OC[C]=CC(=O)Cc1ccccc1 + [H] (hydrogen atom) | 458
- C-H: CC(=O)OCC=[C]C(=O)Cc1ccccc1 + [H] (hydrogen atom) | 454
- C-H: CC(=O)OCC=CC(=O)[CH]c1ccccc1 + [H] (hydrogen atom) | 355
- C-H: CC(=O)OCC=CC(=O)Cc1[c]cccc1 + [H] (hydrogen atom) | 471
- C-H: CC(=O)OCC=CC(=O)Cc1c[c]ccc1 + [H] (hydrogen atom) | 472
- C-H: CC(=O)OCC=CC(=O)Cc1cc[c]cc1 + [H] (hydrogen atom) | 471